Electron affinities of radicals (computed, gas phase, 298.15 K, ±0.5 kcal/mol)

radical	anion	electron affinity (kcal/mol)
[CH2]S(=O)C(=O)C1CC1	[CH2-]S(=O)C(=O)C1CC1	47.8
CS(=O)C(=O)[C]1CC1	CS(=O)C(=O)[C-]1CC1	58.0
[C]#Cc1ncc(N(C)C)cn1	[C-]#Cc1ncc(N(C)C)cn1	73.1
C=CC(OC(=O)[CH]S)c1ccco1	C=CC(OC(=O)[CH-]S)c1ccco1	43.0
C=CC(OC(=O)C[S])c1ccco1	C=CC(OC(=O)C[S-])c1ccco1	58.4
NCc1c([O])ccc2noc(CCO)c12	NCc1c([O-])ccc2noc(CCO)c12	56.2
NCc1c(O)ccc2noc(CC[O])c12	NCc1c(O)ccc2noc(CC[O-])c12	66.7
N=C[S]	N=C[S-]	65.9